Computed geometry (gas phase, Å, at the energy minimum)

C=C[C@H](N/C=C\CC#N)c1ccc(C#N)cc1, C14H13N3:

Rotational constants (GHz): 0.684, 0.289, 0.247

30
C14H13N3
C 0.82 -3.05 0.40
C -0.35 -2.61 -0.05
C -0.90 -1.22 0.15
N -1.22 -0.66 -1.16
C -1.92 0.53 -1.21
C -1.98 1.39 -2.23
C -1.25 1.21 -3.54
C 0.18 0.94 -3.35
N 1.29 0.68 -3.15
C 0.00 -0.34 0.99
C 1.06 0.37 0.42
C 1.90 1.14 1.22
C 1.67 1.22 2.59
C 2.53 2.02 3.42
N 3.23 2.66 4.08
C 0.61 0.52 3.17
C -0.21 -0.25 2.37
H 1.13 -4.06 0.20
H 1.48 -2.42 0.97
H -1.00 -3.26 -0.63
H -1.86 -1.31 0.68
H -0.47 -0.76 -1.83
H -2.49 0.74 -0.31
H -2.61 2.26 -2.13
H -1.34 2.11 -4.15
H -1.67 0.38 -4.12
H 1.24 0.32 -0.64
H 2.72 1.69 0.78
H 0.44 0.58 4.24
H -1.04 -0.80 2.81

COC(=O)c1ccc(CN)[nH]1, C7H10N2O2:

Rotational constants (GHz): 2.813, 0.582, 0.491

21
C7H10N2O2
C -0.45 0.12 -4.15
O 0.06 -0.36 -2.90
C -0.35 0.34 -1.83
O -1.09 1.29 -1.89
C 0.21 -0.18 -0.59
C 1.04 -1.25 -0.31
C 1.21 -1.27 1.09
C 0.48 -0.22 1.62
C 0.33 0.28 3.02
N -1.00 0.85 3.20
N -0.11 0.43 0.59
H -0.05 -0.54 -4.90
H -0.14 1.15 -4.32
H -1.54 0.08 -4.15
H 1.46 -1.92 -1.03
H 1.80 -1.97 1.66
H 0.58 -0.54 3.71
H 1.05 1.08 3.20
H -1.70 0.11 3.22
H -1.06 1.33 4.09
H -0.75 1.20 0.69